Tautomeric equilibria (calculated, gas phase, 298.15 K, from a machine-learned potential, ±0.016 eV)

tautomer A: tautomer B; ΔH (A to B) (eV); ΔG (A to B) (eV)
CC(O)=CC=C(C)[SiH3]: CC(=O)CC=C(C)[SiH3]; -0.212; -0.222
C=C(O)CC=C(C)[SiH3]: CC(=O)CC=C(C)[SiH3]; -0.489; -0.513